Computed geometry (gas phase, Å, at the energy minimum):

41
C13H25NS2
H 3.30 -0.06 0.59
S 1.42 1.18 2.60
C -3.30 0.60 -1.97
H 2.67 -1.28 1.70
C -0.89 -3.69 0.61
H 0.36 -1.61 1.97
H -0.16 -3.65 1.41
H -0.40 -0.94 -2.54
H -2.53 0.05 0.34
H 3.53 2.01 1.79
C 0.89 1.04 -0.14
C -0.01 -0.74 1.42
H -2.41 -2.48 -0.30
H -2.99 1.65 -2.04
H 0.98 0.38 -1.01
H -0.76 0.78 -2.81
S -0.83 1.62 -0.12
H 2.83 1.80 -0.62
C 2.00 3.17 0.80
H -1.56 -4.53 0.82
H 1.03 3.61 1.05
H -4.06 0.50 -1.19
C 2.56 2.45 2.01
N -2.18 -0.28 -1.65
H -0.09 -1.47 -0.59
H 2.69 3.13 2.85
H 2.67 3.98 0.51
C 1.19 0.17 1.10
H 1.50 2.75 -1.26
H -3.74 0.30 -2.92
C -1.67 -2.39 0.49
H -0.70 -0.21 2.09
C -1.66 -0.03 -0.33
H -0.36 -3.91 -0.32
H -2.22 -2.20 1.42
H 2.25 -1.34 -0.02
C 1.85 2.21 -0.38
H -1.68 -0.48 -3.66
C -0.79 -1.18 0.19
C 2.43 -0.68 0.83
C -1.19 -0.22 -2.71

Structure: CC[C@@H]1C[C@]2(C)SCCC[C@@H]2S[C@H]1N(C)C

36
C12H22OSi
H -1.32 -0.05 0.78
C -3.33 -3.12 0.49
C -1.90 -1.75 -0.37
H -3.43 -3.93 -0.24
H -3.98 -3.32 1.34
H 3.04 3.14 -1.32
H -3.74 -0.97 0.52
H -4.05 -1.65 -1.09
C -3.44 -1.74 -0.20
H 1.43 0.45 -1.85
C 1.58 1.39 1.98
H 1.32 0.38 2.31
C 0.36 -0.61 -0.37
H 1.79 3.76 -0.24
H -1.72 -2.31 1.73
H 3.44 3.56 0.35
H 2.30 1.79 2.69
H -1.49 0.19 -2.25
C -1.84 -2.80 0.77
H -2.43 1.11 -1.08
H 4.55 0.62 0.87
C -1.47 0.63 -1.25
H 3.52 -0.74 0.39
H 4.23 0.32 -0.83
C 2.67 3.12 -0.29
C -1.15 -0.46 -0.23
H 0.68 2.00 2.05
H -1.11 -3.60 0.68
Si 2.27 1.37 0.25
C 3.79 0.29 0.16
H -0.44 2.25 -0.27
H -0.16 2.24 -2.00
C 0.94 0.69 -0.91
H -1.64 -2.23 -1.32
O 0.99 -1.61 -0.12
C -0.28 1.60 -1.13

Structure: C[Si](C)(C)[C@@H]1CC[C@@H](C2CCC2)C1=O

36
C12H22OSi
C 0.84 -0.61 3.82
H 1.86 -0.93 3.64
H -1.71 0.97 -1.80
C -1.43 0.04 0.06
Si 0.06 -0.64 -2.26
H 1.84 -2.28 -1.75
H -1.72 -2.33 -2.18
C 0.60 0.83 3.33
H 0.99 0.14 1.31
H -0.03 2.66 -1.45
C -0.02 1.84 -0.74
C -1.15 -1.85 -2.98
C -0.11 -1.11 2.71
H -1.87 0.98 1.94
H 0.58 -0.85 4.85
H 2.03 -0.85 -0.74
H 0.05 2.81 1.24
H -1.86 -1.35 -3.64
H 1.68 0.99 -3.21
H -1.53 2.84 0.45
H 0.14 -2.02 2.18
C 0.13 0.24 1.98
C -1.03 0.90 1.26
C -0.85 0.63 -1.21
C 0.96 0.28 -3.61
H 1.44 1.52 3.33
H -0.25 1.29 3.85
H -0.64 -2.62 -3.56
H 1.51 -0.42 -4.26
H 0.26 0.83 -4.24
H -1.14 -1.17 3.05
O -2.10 -0.96 0.14
C 1.30 -1.53 -1.17
H 0.79 -2.05 -0.35
C -0.64 2.23 0.62
H 1.02 1.55 -0.60

Structure: C[Si](C)(C)[C@@H]1CC[C@H](C2CCC2)C1=O